Calculated vibrations of C=C[C@H](N/C=C/SC)C1CC1, C9H15NS (gas phase, harmonic):

Harmonic vibrations (cm^-1): 37, 46, 74, 89, 98, 113, 166, 181, 230, 252, 293, 311, 379, 385, 438, 464, 518, 622, 683, 726, 782, 785, 836, 867, 909, 917, 939, 953, 968, 972, 990, 992, 1017, 1052, 1074, 1081, 1139, 1147, 1202, 1205, 1223, 1234, 1278, 1292, 1313, 1336, 1342, 1350, 1424, 1457, 1472, 1475, 1489, 1507, 1519, 1669, 1692, 2964, 3042, 3134, 3138, 3141, 3142, 3148, 3156, 3159, 3178, 3188, 3230, 3235, 3243, 3612
Zero-point energy: 584 kJ/mol
Entropy at 298.15 K (vibrations below 60 cm^-1 counted as 60): 481.3 J/(mol K)
Rotational constants (GHz): 1.885, 0.416, 0.370